Computed bonds broken and formed (isolated molecules, 298.15 K, bond dissociation enthalpies in kJ/mol, ±2 kJ/mol):

CS(=O)(=O)OC=CN + hydrogen sulfide, S -> NC=CS + CS(=O)(=O)O: ΔH -26.5 kJ/mol
  broken: C-O in CS(=O)(=O)OC=CN 421.9, S-H in hydrogen sulfide, S 380.5
  formed: C-S in NC=CS 376.8, O-H in CS(=O)(=O)O 452.1